Geometry and vibrations, computed (isolated molecules, Å, at the energy minimum):

O=C(Nc1ccccc1)c1ccnc2cocc12, C14H10N2O2:

Vibrational wavenumbers, cm⁻¹: 23, 36, 58, 83, 136, 188, 208, 213, 255, 283, 350, 397, 412, 467, 510, 526, 553, 560, 579, 620, 624, 634, 640, 701, 702, 753, 765, 772, 779, 806, 844, 853, 876, 899, 909, 920, 965, 984, 1005, 1014, 1027, 1051, 1057, 1071, 1110, 1174, 1187, 1199, 1201, 1235, 1266, 1283, 1298, 1344, 1357, 1373, 1405, 1428, 1470, 1478, 1534, 1568, 1585, 1608, 1646, 1653, 1654, 1740, 3162, 3166, 3186, 3188, 3198, 3212, 3254, 3300, 3312, 3632
Zero-point energy: 559 kJ/mol
Entropy at 298.15 K (vibrations below 60 cm^-1 counted as 60): 490.7 J/(mol K)
Rotational constants (GHz): 1.229, 0.199, 0.176

28
O=C(Nc1ccccc1)c1ccnc2cocc12
H -0.12 -2.64 1.16
C 1.32 -0.36 -3.25
C -0.05 -2.02 4.50
N -0.26 0.05 0.86
H -0.03 -3.81 3.33
C -0.10 -0.63 4.47
H -0.37 1.05 0.98
C 1.07 1.23 -4.76
H 1.27 1.67 -5.72
H -0.09 -0.06 5.38
H -0.19 1.11 3.22
C -0.07 -2.73 3.31
C 0.46 0.55 -2.70
C -0.17 -0.69 2.05
H -1.63 1.94 -0.45
O 0.26 -1.51 -0.73
H -0.01 -2.54 5.45
C -1.13 2.75 -2.39
H -1.78 3.61 -2.24
C -0.16 0.03 3.25
C -0.05 -0.37 -0.42
O 1.68 0.05 -4.49
C -1.02 1.78 -1.33
C -0.22 0.68 -1.46
C -0.12 -2.08 2.08
H 1.72 -1.30 -2.91
C 0.30 1.59 -3.69
N -0.50 2.69 -3.53

CCc1cc(C(C)=O)nc(Cl)n1, C8H9ClN2O:

Vibrational wavenumbers, cm⁻¹: 34, 43, 103, 136, 150, 160, 170, 200, 267, 300, 344, 379, 455, 467, 539, 551, 608, 663, 682, 790, 804, 859, 896, 916, 978, 1001, 1019, 1046, 1089, 1094, 1124, 1214, 1232, 1282, 1305, 1344, 1393, 1409, 1423, 1441, 1466, 1473, 1491, 1506, 1518, 1580, 1626, 1764, 3047, 3058, 3059, 3106, 3127, 3129, 3139, 3175, 3226
Zero-point energy: 421 kJ/mol
Entropy at 298.15 K (vibrations below 60 cm^-1 counted as 60): 455.5 J/(mol K)
Rotational constants (GHz): 0.902, 0.657, 0.393

21
CCc1cc(C(C)=O)nc(Cl)n1
C -1.01 -0.56 0.44
H -3.69 -1.13 1.09
C -1.09 1.56 -0.28
H 1.94 0.72 -2.56
Cl -1.95 3.06 -0.34
C 2.07 0.35 -1.54
H -3.31 -2.38 2.31
N -1.69 0.59 0.40
H 4.04 1.22 -1.32
C 0.22 -0.72 -0.18
N 0.07 1.53 -0.91
H 3.24 0.87 0.21
H 2.72 2.25 -0.75
C 3.08 1.23 -0.80
C 0.74 0.37 -0.86
H -2.89 -0.66 2.56
O -1.05 -2.77 1.25
C -1.64 -1.71 1.19
H 2.43 -0.68 -1.60
C -2.97 -1.47 1.83
H 0.73 -1.67 -0.13

CC[C@H]1C[C@H](C#Cc2cncnc2)[C@H]2[C@@H]1CCS[C@H]2C(F)(F)F, C17H19F3N2S:

Vibrational wavenumbers, cm⁻¹: 14, 21, 31, 39, 61, 82, 100, 108, 121, 139, 151, 181, 198, 238, 247, 261, 270, 292, 299, 344, 361, 366, 392, 406, 431, 458, 478, 504, 524, 534, 542, 554, 637, 642, 681, 683, 705, 728, 737, 765, 782, 807, 825, 858, 883, 893, 916, 929, 952, 973, 988, 993, 1006, 1012, 1032, 1046, 1051, 1066, 1088, 1116, 1130, 1137, 1139, 1147, 1164, 1188, 1193, 1200, 1208, 1218, 1234, 1246, 1256, 1279, 1291, 1294, 1300, 1307, 1311, 1330, 1337, 1354, 1371, 1373, 1383, 1388, 1394, 1406, 1408, 1418, 1450, 1453, 1471, 1485, 1492, 1498, 1508, 1512, 1587, 1626, 2298, 3010, 3013, 3022, 3025, 3028, 3034, 3034, 3039, 3040, 3058, 3071, 3092, 3106, 3109, 3114, 3116, 3181, 3182, 3195
Zero-point energy: 884 kJ/mol
Entropy at 298.15 K (vibrations below 60 cm^-1 counted as 60): 630.1 J/(mol K)
Rotational constants (GHz): 0.281, 0.178, 0.136

42
CC[C@H]1C[C@H](C#Cc2cncnc2)[C@H]2[C@@H]1CCS[C@H]2C(F)(F)F
H 0.38 -2.32 -1.34
C -0.95 1.44 -0.00
H 3.82 2.40 0.77
H 0.31 -3.23 0.96
H 0.88 -1.10 -0.18
C -1.77 0.13 -0.05
H -1.80 -1.38 -1.59
C -2.19 -0.59 1.24
H -0.61 0.95 -4.12
H -2.06 0.19 -3.50
C 0.02 -1.68 -0.52
H 0.53 -1.26 -4.23
H -1.34 -3.15 0.33
C 2.60 1.12 2.01
C 1.39 1.29 1.28
H 1.78 -0.21 3.48
C -0.55 -1.19 -4.17
C -0.97 0.11 -3.52
C -0.73 1.66 -1.51
F -3.41 -0.32 3.24
C -0.44 0.26 -2.09
C 3.79 1.75 1.64
C -0.47 -2.55 0.62
C 0.32 1.35 0.71
H -2.71 0.44 -0.52
N 3.79 0.12 3.82
H -1.53 2.25 0.44
C 2.66 0.31 3.14
H -0.95 -1.27 -5.19
H 0.64 0.11 -2.12
H -1.66 2.05 -1.93
C -1.05 -0.75 -1.09
C -2.83 0.35 2.24
H -2.98 -1.29 0.97
H 0.07 2.37 -1.71
F -1.96 1.20 2.79
N 4.93 1.58 2.31
H -0.91 -2.06 -3.61
C 4.86 0.77 3.37
S -0.90 -1.56 2.06
F -3.78 1.09 1.65
H 5.78 0.63 3.92